## Tautomeric equilibria (computed, isolated molecules, 298.15 K, from a machine-learned potential, ±0.4 kcal/mol)

tautomer A	tautomer B	ΔH (A to B) (kcal/mol)	ΔG (A to B) (kcal/mol)	B at equilibrium (%)
C=CC(=N)C(O)OCF	C=CC(N)C(=O)OCF	-12.3	-13.0	>99
C=CC(N)=C(O)OCF	C=CC(N)C(=O)OCF	-14.2	-14.9	>99
C=CC=C(O)C=C	C=CCC(=O)C=C	-2.9	-3.5	>99
C=CC(=O)C=CC	C=CCC(=O)C=C	4.0	4.1	<1
CC(C)(C)C1C=C(O)N(C#N)C1	CC(C)(C)C1CC(=O)N(C#N)C1	-22.5	-22.7	>99